**Calculated deprotonation enthalpies (gas phase, 298.15 K, ±0.5 kcal/mol)**

N#Cc1ccncc1C(=O)O:

ion formed            atom  deprotonation enthalpy (kcal/mol)
N#Cc1ccncc1C(=O)[O-]  O     326.4

N#Cc1ccncc1C(N)=O:

ion formed             atom  deprotonation enthalpy (kcal/mol)
N#Cc1ccncc1C([NH-])=O  N     342.6